**Calculated tautomeric equilibria (gas phase, 298.15 K, machine-learned potential, ±0.5 kcal/mol)**

tautomer A: tautomer B; ΔH (A to B) (kcal/mol); ΔG (A to B) (kcal/mol); B at equilibrium (%)
- [SiH3]c1ncccc1S: [SiH3]C1=NC=CCC1=S; 26.1; 26.7; <1
- COCOC(=O)NCC(=O)OC: COCOC(O)=NC=C(O)OC; 38.8; 38.8; <1
- COCOC(=O)NCC(=O)OC: COCOC(O)=NCC(=O)OC; 18.0; 18.3; <1
- COCOC(=O)NCC(=O)OC: COCOC(=O)NC=C(O)OC; 22.2; 22.0; <1
- COc1cccc(N)n1: COc1cccc(=N)[nH]1; 17.6; 17.6; <1